Calculated vibrations (gas phase, harmonic):

CCc1cc(OC(C)=O)[nH]n1, C7H10N2O2

Harmonic vibrations (cm^-1): 30, 46, 60, 86, 139, 163, 221, 277, 324, 349, 417, 444, 560, 576, 601, 670, 693, 723, 769, 784, 795, 928, 970, 1006, 1025, 1060, 1072, 1073, 1097, 1167, 1176, 1269, 1276, 1308, 1356, 1412, 1414, 1437, 1480, 1487, 1489, 1497, 1506, 1521, 1528, 1616, 1809, 3040, 3047, 3069, 3098, 3118, 3124, 3145, 3187, 3275, 3687
Zero-point energy: 446 kJ/mol
Entropy at 298.15 K (vibrations below 60 cm^-1 counted as 60): 441.4 J/(mol K)
Rotational constants (GHz): 3.656, 0.523, 0.476

CCc1cc(OC)n[nH]1, C6H10N2O

Harmonic vibrations (cm^-1): 16, 76, 143, 186, 193, 245, 303, 336, 361, 459, 502, 634, 694, 716, 744, 782, 787, 971, 990, 1048, 1062, 1077, 1095, 1182, 1187, 1188, 1238, 1266, 1326, 1363, 1416, 1449, 1461, 1494, 1494, 1505, 1511, 1514, 1524, 1561, 1626, 3043, 3046, 3047, 3096, 3119, 3123, 3129, 3165, 3276, 3694
Zero-point energy: 421 kJ/mol
Entropy at 298.15 K (vibrations below 60 cm^-1 counted as 60): 395.4 J/(mol K)
Rotational constants (GHz): 5.295, 0.856, 0.792